Conformers, calculated (isolated molecules, atoms numbered as in the SMILES, hydrogens last, ±0.1 kcal/mol)

C[S@](=O)[C@H]1C(=O)NC(=O)[C@H]1B(O)O:

{"conformer": "1", "shape": "C1-S2-C4-C5 57°; C8-C10-B11-O12 65°; C10-B11-O12-H20 6°; C10-B11-O13-H21 177°; hydrogen bond O12-H···O3 1.85 Å", "delta_e_kcal_per_mol": 0.00}
{"conformer": "2", "shape": "C1-S2-C4-C5 60°; C8-C10-B11-O12 69°; C10-B11-O12-H20 5°; C10-B11-O13-H21 2°; hydrogen bond O12-H···O3 1.85 Å", "delta_e_kcal_per_mol": 4.15}

C[S@](=O)[C@@H]1C(=O)NC(=O)[C@@H]1B(O)O:

{"conformer": "1", "shape": "C1-S2-C4-C5 -90°; C8-C10-B11-O12 1°; C10-B11-O12-H20 1°; C10-B11-O13-H21 -180°; hydrogen bond O12-H···O9 2.11 Å", "delta_e_kcal_per_mol": 0.00}
{"conformer": "2", "shape": "C1-S2-C4-C5 -86°; C8-C10-B11-O12 114°; C10-B11-O12-H20 11°; C10-B11-O13-H21 -180°", "delta_e_kcal_per_mol": 0.63}
{"conformer": "3", "shape": "C1-S2-C4-C5 -84°; C8-C10-B11-O12 -52°; C10-B11-O12-H20 -177°; C10-B11-O13-H21 180°", "delta_e_kcal_per_mol": 2.08}